## Computed bond strengths of CC#Cn1ccc(=O)cc1 (isolated molecules, 298.15 K, machine-learned potential, ±0.02 eV)

bond  radicals formed             bond dissociation enthalpy (eV)
C-H   [CH2]C#Cn1ccc(=O)cc1 + [H]  3.906
C-N   [C]#CC + O=C1C=C[N]C=C1     4.495
C-H   CC#Cn1[c]cc(=O)cc1 + [H]    4.922
C-C   [CH3] + [C]#Cn1ccc(=O)cc1   5.011
C-H   CC#Cn1c[c]c(=O)cc1 + [H]    5.026